**Conformers of C#C[C@@H]1C[C@H]1SC, computed (isolated molecules, atoms numbered as in the SMILES, hydrogens last, ±0.4 kJ/mol)**

conformer	shape	energy above the lowest (kJ/mol)
1	C4-C5-S6-C7 146°	0.00
2	C4-C5-S6-C7 -74°	2.31